Calculated geometry (isolated molecules, Å, at the energy minimum):

32
C12H17NOS
S 1.603 0.499 2.897
C 4.638 2.052 -0.578
H -2.518 -2.217 -2.490
C 1.771 0.706 1.195
O 3.347 1.507 -0.384
H 1.000 0.562 -0.798
H -0.820 -2.631 -0.759
H 4.737 3.017 -0.079
C 3.001 1.256 0.906
C -1.733 -2.094 -0.496
H -3.548 0.015 -2.236
H 4.792 1.929 2.044
H -2.615 1.237 -0.314
H -0.680 -0.447 1.557
H 3.520 1.214 4.215
C 3.801 1.505 2.058
H -4.796 0.225 -0.999
C 3.157 1.138 3.205
H 4.751 2.186 -1.649
H -2.026 -2.407 0.509
H -3.121 -0.054 0.778
H -3.063 -3.517 -1.421
C -3.854 -0.278 -1.219
C -2.849 -2.449 -1.465
C 0.749 0.343 0.234
C -1.466 -0.586 -0.492
C -2.779 0.161 -0.238
H -4.823 -2.005 -1.697
H 5.410 1.373 -0.213
N -4.056 -1.717 -1.105
C -0.431 -0.223 0.522
H -1.096 -0.300 -1.484
SMILES: COc1ccsc1/C=C/C1CCNCC1

32
C12H17NOS
H -0.831 -4.906 2.658
C 0.672 0.795 1.094
C -0.206 -2.872 1.062
H 0.684 -0.797 2.434
H 1.939 3.984 -2.037
C 0.212 -4.590 2.608
H 0.669 -4.693 3.586
N -0.118 3.854 -1.751
C 0.426 -0.483 1.430
H 1.237 2.484 -2.661
H 0.441 0.720 -1.020
H 1.093 1.428 1.869
C -1.176 2.868 -1.563
H 1.532 3.240 0.274
C -0.835 -3.748 0.137
C 1.190 3.217 -1.839
C -1.256 -3.081 -0.979
C 0.416 1.465 -0.219
H -0.971 -4.807 0.281
H -0.294 4.391 -2.588
H 0.747 -5.214 1.890
H -1.759 -3.490 -1.839
C 1.495 2.503 -0.532
H 2.472 2.019 -0.588
S -0.891 -1.417 -0.911
H -1.021 2.861 0.574
C -0.145 -1.557 0.641
H -1.744 1.396 -0.094
O 0.316 -3.221 2.266
C -0.961 2.141 -0.246
H -1.197 2.126 -2.377
H -2.136 3.384 -1.558
SMILES: COc1ccsc1/C=C\C1CCNCC1

28
C12H10O4S2
C -1.946 1.106 2.290
H -2.151 1.945 4.303
H -1.954 0.349 -1.022
H 4.552 -1.734 -0.913
S 2.361 -2.592 -0.335
C 1.217 1.481 -2.785
O -1.357 -1.982 -1.775
C -2.189 1.255 0.924
H 0.384 2.082 -3.131
H 1.836 2.067 -2.106
H -1.134 -0.135 3.841
C -2.375 2.156 3.243
H 1.810 1.152 -3.638
H 3.494 0.311 -2.148
C -1.303 -0.030 2.777
S -0.577 -2.103 -0.585
C -1.127 -0.857 0.541
O -0.494 -3.342 0.131
O 0.643 0.369 -2.111
O -2.927 3.182 2.919
C -0.886 -1.023 1.900
C 2.928 -0.464 -1.659
C 3.500 -1.526 -1.010
H -2.700 2.143 0.579
C 1.508 -0.524 -1.603
H -0.397 -1.920 2.252
C -1.778 0.270 0.040
C 1.062 -1.637 -0.919
SMILES: COc1ccsc1S(=O)(=O)c1ccc(C=O)cc1